## Computed bond strengths (isolated molecules, 298.15 K, from a machine-learned potential, ±1.8 kJ/mol)

### C#CCC1CCO1

bond	radicals formed	bond dissociation enthalpy (kJ/mol)
C-C	C#C[CH2] + [CH]1CCO1	324.2
C-H	C#C[CH]C1CCO1 + [H] (hydrogen atom)	376.1
C-H	C#CC[C]1CCO1 + [H] (hydrogen atom)	398.9
C-H	C#CCC1C[CH]O1 + [H] (hydrogen atom)	399.8
C-H	C#CCC1[CH]CO1 + [H] (hydrogen atom)	427.4
C-C	[C]#C + [CH2]C1CCO1	524.5
C-H	[C]#CCC1CCO1 + [H] (hydrogen atom)	557.5

### CN(C)C=NN

bond	radicals formed	bond dissociation enthalpy (kJ/mol)
C-N	[CH3] (methyl radical) + C[N]C=NN	252.7
N-N	CN(C)C=[N] + [NH2] (amino radical)	260.1
N-H	CN(C)C=N[NH] + [H] (hydrogen atom)	341.7
C-N	C[N]C + [CH]=NN	373.0
C-H	[CH2]N(C)C=NN + [H] (hydrogen atom)	381.4
C-H	CN(C)[C]=NN + [H] (hydrogen atom)	423.1

### C=CCCOCN(C)C

bond	radicals formed	bond dissociation enthalpy (kJ/mol)
C-C	[CH2]C=C (allyl radical) + [CH2]OCN(C)C	300.4
C-N	C=CCCOC[N]C + [CH3] (methyl radical)	335.3
C-N	[CH2]OCCC=C + C[N]C	336.6
C-O	C=CCC[O] + [CH2]N(C)C	341.3
C-O	[CH2]CC=C + CN(C)C[O]	358.1
C-H	C=C[CH]COCN(C)C + [H] (hydrogen atom)	363.7
C-H	[CH2]N(C)COCCC=C + [H] (hydrogen atom)	387.7
C-H	C=CCCO[CH]N(C)C + [H] (hydrogen atom)	391.4
C-H	C=CC[CH]OCN(C)C + [H] (hydrogen atom)	398.2
C-C	[CH]=C (vinyl radical) + [CH2]COCN(C)C	423.5
C-H	C=[C]CCOCN(C)C + [H] (hydrogen atom)	452.1
C-H	[CH]=CCCOCN(C)C + [H] (hydrogen atom)	464.3

### CSC (dimethyl sulfide)

bond	radicals formed	bond dissociation enthalpy (kJ/mol)
C-S	[CH3] (methyl radical) + C[S]	304.5
C-H	[CH2]SC + [H] (hydrogen atom)	391.1